Computed reaction enthalpies from bond strengths (isolated molecules, 298.15 K, bond dissociation enthalpies in kJ/mol, from a machine-learned potential, ±2 kJ/mol)

C=CC=NC(=O)CC=O + S -> C=CC=NC(=O)CS + C=O
Broken: C-C in C=CC=NC(=O)CC=O 321.8, S-H in S 380.5
Formed: C-S in C=CC=NC(=O)CS 286.1, C-H in C=O 368.5
ΔH = 702.3 - 654.6 = 47.7 kJ/mol

Nc1cnc(Cl)nc1 + [H][H] -> Cl + Nc1cncnc1
Broken: Cl-C in Nc1cnc(Cl)nc1 393.7, H-H in [H][H] 435.4
Formed: Cl-H in Cl 431.1, C-H in Nc1cncnc1 460.2
ΔH = 829.1 - 891.3 = -62.2 kJ/mol